**Acidities, computed (gas phase, 298.15 K, ±0.5 kcal/mol)**

CS(=O)(=O)CC(O)(C#N)c1ccc([N+](=O)[O-])cc1

{"ion_formed": "CS(=O)(=O)CC([O-])(C#N)c1ccc([N+](=O)[O-])cc1", "atom": "O", "deprotonation_enthalpy_kcal_per_mol": 329.9}
{"ion_formed": "CS(=O)(=O)[CH-]C(O)(C#N)c1ccc([N+](=O)[O-])cc1", "atom": "C", "deprotonation_enthalpy_kcal_per_mol": 338.0}
{"ion_formed": "[CH2-]S(=O)(=O)CC(O)(C#N)c1ccc([N+](=O)[O-])cc1", "atom": "C", "deprotonation_enthalpy_kcal_per_mol": 343.7}

CS(=O)C(C)(O)C#N

{"ion_formed": "CS(=O)C(C)([O-])C#N", "atom": "O", "deprotonation_enthalpy_kcal_per_mol": 337.0}
{"ion_formed": "[CH2-]S(=O)C(C)(O)C#N", "atom": "C", "deprotonation_enthalpy_kcal_per_mol": 356.1}

CS(=O)C(O)(C#N)CC1CCC1

{"ion_formed": "CS(=O)C([O-])(C#N)CC1CCC1", "atom": "O", "deprotonation_enthalpy_kcal_per_mol": 336.3}
{"ion_formed": "[CH2-]S(=O)C(O)(C#N)CC1CCC1", "atom": "C", "deprotonation_enthalpy_kcal_per_mol": 356.9}

CS(=O)CC(O)(C#N)S(C)=O

{"ion_formed": "CS(=O)CC([O-])(C#N)S(C)=O", "atom": "O", "deprotonation_enthalpy_kcal_per_mol": 330.6}
{"ion_formed": "[CH2-]S(=O)C(O)(C#N)CS(C)=O", "atom": "C", "deprotonation_enthalpy_kcal_per_mol": 347.6}
{"ion_formed": "CS(=O)[CH-]C(O)(C#N)S(C)=O", "atom": "C", "deprotonation_enthalpy_kcal_per_mol": 349.3}
{"ion_formed": "[CH2-]S(=O)CC(O)(C#N)S(C)=O", "atom": "C", "deprotonation_enthalpy_kcal_per_mol": 352.3}